Calculated vibrations (isolated molecules, harmonic):

C[P@](CF)[C@@H](NO)n1nc2c(c1F)SC[C@H](S(N)(=O)=O)CN2, C9H16F2N5O3PS2:

Frequencies (harmonic, cm-1): 17, 25, 42, 51, 60, 66, 89, 106, 120, 140, 144, 167, 172, 188, 198, 206, 218, 233, 252, 272, 280, 297, 308, 332, 338, 352, 366, 383, 394, 411, 448, 452, 495, 511, 523, 573, 593, 647, 652, 669, 692, 702, 717, 741, 746, 781, 818, 842, 866, 872, 878, 907, 909, 922, 935, 951, 1028, 1049, 1064, 1071, 1091, 1110, 1138, 1179, 1185, 1192, 1201, 1219, 1245, 1250, 1277, 1301, 1316, 1318, 1338, 1353, 1360, 1374, 1404, 1409, 1429, 1466, 1471, 1487, 1490, 1492, 1495, 1515, 1543, 1582, 1593, 1631, 3017, 3039, 3043, 3062, 3084, 3107, 3111, 3118, 3124, 3126, 3142, 3480, 3533, 3568, 3645, 3829
Zero-point energy: 746.3 kJ/mol
Entropy at 298.15 K (vibrations below 60 cm^-1 counted as 60): 676.0 J/(mol K)
Rotational constants (GHz): 0.435, 0.111, 0.107

C[P@](CF)[C@@H](NO)n1nc2c(c1F)SC[C@@H](S(N)(=O)=O)CN2, C9H16F2N5O3PS2:

Frequencies (harmonic, cm-1): 20, 22, 42, 49, 54, 90, 110, 114, 128, 135, 153, 163, 170, 173, 196, 214, 215, 233, 241, 256, 274, 280, 297, 321, 334, 365, 370, 399, 411, 432, 452, 459, 482, 510, 538, 575, 596, 645, 651, 670, 682, 692, 730, 743, 747, 778, 807, 841, 850, 867, 877, 902, 916, 928, 940, 951, 1019, 1026, 1063, 1071, 1091, 1107, 1135, 1167, 1183, 1186, 1201, 1219, 1261, 1276, 1282, 1302, 1316, 1326, 1345, 1354, 1358, 1375, 1396, 1406, 1429, 1461, 1466, 1470, 1477, 1487, 1495, 1512, 1538, 1580, 1593, 1638, 3022, 3046, 3058, 3062, 3084, 3085, 3111, 3126, 3127, 3146, 3157, 3503, 3534, 3565, 3647, 3831
Zero-point energy: 746.5 kJ/mol
Entropy at 298.15 K (vibrations below 60 cm^-1 counted as 60): 672.5 J/(mol K)
Rotational constants (GHz): 0.491, 0.102, 0.094

CS(=O)(=O)c1ccccc1Cl, C7H7ClO2S:

Frequencies (harmonic, cm-1): 68, 106, 164, 178, 200, 258, 275, 302, 341, 423, 433, 471, 499, 540, 553, 666, 720, 748, 771, 795, 893, 976, 978, 986, 1012, 1057, 1066, 1138, 1155, 1180, 1192, 1280, 1312, 1352, 1382, 1457, 1466, 1470, 1492, 1616, 1629, 3063, 3167, 3185, 3196, 3209, 3216, 3222
Zero-point energy: 340.1 kJ/mol
Entropy at 298.15 K (vibrations below 60 cm^-1 counted as 60): 415.7 J/(mol K)
Rotational constants (GHz): 1.229, 0.818, 0.551

O=Cc1n[nH]c(NC(=O)c2cc[nH]c2)c1C(F)(F)F, C10H7F3N4O2:

Frequencies (harmonic, cm-1): 30, 31, 50, 67, 81, 94, 132, 165, 174, 184, 219, 235, 277, 322, 373, 377, 431, 467, 508, 526, 544, 549, 575, 586, 624, 646, 651, 713, 716, 741, 752, 758, 770, 844, 844, 861, 885, 905, 972, 1013, 1056, 1073, 1098, 1109, 1151, 1156, 1170, 1194, 1211, 1278, 1319, 1330, 1369, 1384, 1428, 1449, 1472, 1488, 1516, 1536, 1575, 1607, 1669, 1724, 1762, 2980, 3241, 3280, 3284, 3596, 3662, 3683
Zero-point energy: 463.8 kJ/mol
Entropy at 298.15 K (vibrations below 60 cm^-1 counted as 60): 542.6 J/(mol K)
Rotational constants (GHz): 0.838, 0.200, 0.166

O=C(Nc1nnsn1)[C@]12CCCN[C@H]1[C@H]1NCNCC[C@H]1CN2, C13H22N8OS:

Frequencies (harmonic, cm-1): 23, 26, 62, 72, 88, 117, 132, 139, 160, 178, 205, 221, 276, 278, 293, 310, 323, 336, 360, 373, 374, 393, 407, 438, 456, 496, 512, 540, 549, 552, 579, 602, 611, 686, 711, 727, 730, 750, 763, 797, 816, 833, 836, 857, 868, 871, 883, 900, 903, 936, 944, 960, 986, 987, 1012, 1026, 1041, 1048, 1060, 1077, 1081, 1117, 1132, 1149, 1156, 1162, 1165, 1190, 1198, 1201, 1212, 1225, 1242, 1248, 1262, 1279, 1287, 1303, 1315, 1335, 1346, 1354, 1362, 1370, 1376, 1380, 1384, 1386, 1392, 1403, 1409, 1430, 1433, 1468, 1476, 1478, 1488, 1491, 1499, 1507, 1508, 1510, 1519, 1525, 1526, 1571, 1775, 2930, 2966, 2974, 2986, 3009, 3014, 3025, 3028, 3041, 3042, 3072, 3075, 3075, 3081, 3087, 3096, 3112, 3501, 3507, 3516, 3535, 3633
Zero-point energy: 1001.4 kJ/mol
Entropy at 298.15 K (vibrations below 60 cm^-1 counted as 60): 595.9 J/(mol K)
Rotational constants (GHz): 0.391, 0.149, 0.128